## Bond lengths and angles (computed, isolated molecules, atoms numbered as in the SMILES, hydrogens last)

### N#CCCC#CCl

bond: length (Å)
N1#C2: 1.156
C2-C3: 1.462
C3-C4: 1.535
C4-C5: 1.460
C5#C6: 1.204
C6-Cl7: 1.637

angle: value (degrees)
N1-C2-C3: 178.3
C2-C3-C4: 111.1
C3-C4-C5: 111.0
C4-C5-C6: 178.4
C5-C6-Cl7: 179.3

### N#CCCC#COC(F)(F)F

bond: length (Å)
N1#C2: 1.156
C2-C3: 1.462
C3-C4: 1.535
C4-C5: 1.461
C5#C6: 1.200
C6-O7: 1.321
O7-C8: 1.375
C8-F9: 1.323
C8-F10: 1.322
C8-F11: 1.312

angle: value (degrees)
N1-C2-C3: 178.5
C2-C3-C4: 111.2
C3-C4-C5: 111.1
C4-C5-C6: 177.7
C5-C6-O7: 176.7
C6-O7-C8: 114.9
O7-C8-F9: 111.4
O7-C8-F10: 111.5
O7-C8-F11: 106.6
F9-C8-F10: 108.3
F9-C8-F11: 109.5
F10-C8-F11: 109.6

### N#Cc1ccc(C#CCS)cc1

bond: length (Å)
N1#C2: 1.158
C2-C3: 1.434
C3:C4: 1.396
C4:C5: 1.385
C5:C6: 1.400
C6-C7: 1.429
C7#C8: 1.208
C8-C9: 1.454
C9-S10: 1.822
C6:C11: 1.399
C11:C12: 1.385
C12:C3: 1.396

angle: value (degrees)
N1-C2-C3: 179.9
C2-C3-C4: 119.9
C2-C3-C12: 119.8
C4-C3-C12: 120.2
C3-C4-C5: 119.8
C4-C5-C6: 120.4
C5-C6-C7: 120.2
C5-C6-C11: 119.4
C7-C6-C11: 120.4
C6-C7-C8: 179.4
C7-C8-C9: 178.7
C8-C9-S10: 113.3
C6-C11-C12: 120.4
C11-C12-C3: 119.8